## Enthalpies of homolysis of CCc1cc(C2CC2)[nH]n1 (computed, gas phase, 298.15 K, machine-learned potential, ±2 kJ/mol)

bond	radicals formed	enthalpy of homolysis (kJ/mol)
C-C	[CH3] + [CH2]c1cc(C2CC2)[nH]n1	332
C-H	C[CH]c1cc(C2CC2)[nH]n1 + [H]	374
C-H	CCc1cc([C]2CC2)[nH]n1 + [H]	409
N-H	CCC1=N[N]C(C2CC2)=C1 + [H]	419
C-H	[CH2]Cc1cc(C2CC2)[nH]n1 + [H]	425
C-C	[CH2]C + [c]1cc(C2CC2)[nH]n1	451
C-H	CCc1cc(C2[CH]C2)[nH]n1 + [H]	454
C-C	CCc1c[c][nH]n1 + [CH]1CC1	499
C-H	CCc1[c]c(C2CC2)[nH]n1 + [H]	501